## Bond lengths and angles of CS[C@H]1CCC[C@@H](Cc2ccccc2)C1, calculated (gas phase, atoms numbered as in the SMILES, hydrogens last)

| bond | length (Å) |
| --- | --- |
| C1-S2 | 1.801 |
| S2-C3 | 1.813 |
| C3-C4 | 1.525 |
| C4-C5 | 1.525 |
| C5-C6 | 1.524 |
| C6-C7 | 1.525 |
| C7-C8 | 1.532 |
| C8-C9 | 1.504 |
| C9:C10 | 1.396 |
| C10:C11 | 1.389 |
| C11:C12 | 1.391 |
| C12:C13 | 1.390 |
| C13:C14 | 1.392 |
| C7-C15 | 1.528 |
| C15-C3 | 1.524 |
| C14:C9 | 1.394 |

| angle | value (degrees) |
| --- | --- |
| C1-S2-C3 | 100.4 |
| S2-C3-C4 | 107.8 |
| S2-C3-C15 | 112.9 |
| C4-C3-C15 | 110.6 |
| C3-C4-C5 | 110.9 |
| C4-C5-C6 | 111.5 |
| C5-C6-C7 | 111.4 |
| C6-C7-C8 | 112.1 |
| C6-C7-C15 | 110.0 |
| C8-C7-C15 | 110.4 |
| C7-C8-C9 | 113.1 |
| C8-C9-C10 | 120.2 |
| C8-C9-C14 | 121.4 |
| C10-C9-C14 | 118.4 |